**Computed isomers (isolated molecules, 298.15 K)**

C6H12O (±0.007 eV)

isomer,enthalpy above the lowest of these (eV)
CC[C@H](C)[C@@H]1CO1,0.000
CC[C@H](C)[C@H]1CO1,0.007

C9H9FS (±0.009 eV)

isomer,enthalpy above the lowest of these (eV)
C/C(S)=C/c1ccc(F)cc1,0.000
C/C(S)=C\c1ccc(F)cc1,0.043

C11H14N2O2 (±0.011 eV)

isomer,enthalpy above the lowest of these (eV)
CC/C=N/OC(=O)Cc1ccc(N)cc1,0.000
CC/C=N\OC(=O)Cc1ccc(N)cc1,0.020

C4H9O5P (±0.02 eV)

isomer,enthalpy above the lowest of these (eV)
CC(=O)CCOP(=O)(O)O,0.000
CO[P@](=O)(O)OCC(C)=O,0.650
CO[P@](C)(=O)OCC(=O)O,0.996
COP(=O)(OC)OCC=O,1.640
CO[P@](=O)(O)OC[C@H]1CO1,1.891
COP(OC)OCC(=O)O,2.639

C6H9N5O2S (±0.03 eV)

isomer,enthalpy above the lowest of these (eV)
Cn1nncc1SCC(=O)NC(N)=O,0.000
O=C(Nc1nnsn1)[C@H]1NCCCO1,1.098
CN(c1cnnnc1O)[C@H](S)C(N)=O,1.651
O=C(N[C@H]1CCSCN1)c1nnno1,2.139
CNCSc1nnnc([N+](=O)[O-])c1C,5.135

C9H13F4NO2 (±0.011 eV)

isomer,enthalpy above the lowest of these (eV)
CC(=O)[C@H]1C[C@H](F)C[C@@H](C(F)(F)F)[C@H]1NO,0.000
CC(=O)[C@H]1C[C@H](F)C[C@@H](C(F)(F)F)[C@@H]1NO,0.025
CC(=O)[C@H]1C[C@H](F)C[C@H](C(F)(F)F)[C@H]1NO,0.115
CC(=O)[C@H]1C[C@H](F)C[C@H](C(F)(F)F)[C@@H]1NO,0.171

C14H24N4O (±0.013 eV)

isomer,enthalpy above the lowest of these (eV)
CO[C@]1(CCCc2nnn[nH]2)CCC[C@@H]2CCC[C@@H]21,0.000
CO[C@]1(CCCc2nnn[nH]2)CCC[C@H]2CCC[C@H]21,0.014
CO[C@]1(CCCc2nnn[nH]2)CCC[C@H]2CCC[C@@H]21,0.082
CO[C@]1(CCCc2nnn[nH]2)CCC[C@@H]2CCC[C@H]21,0.130

C16H16N2 (±0.012 eV)

isomer,enthalpy above the lowest of these (eV)
C1=C[C@H](c2ccncc2)[C@@H](c2ccncc2)CC1,0.000
C1=C[C@H](c2ccncc2)[C@H](c2ccncc2)CC1,0.044